Computed reaction thermochemistry (isolated molecules, 298.15 K, machine-learned potential, ±0.6 kcal/mol):

reaction,type,heat of reaction (kcal/mol),ΔG (kcal/mol),log10 K
ON=CC1C=CCC1 + O ⇌ ON=CC1CCCC1O,reverse of the loss of water,-10.5,1.1,-0.8
ON=CC1CCCCCC1Cl + Cl ⇌ ON=CC1CCCCCC1 + ClCl,reverse of the chlorination of a saturated carbon,31.2,30.2,-22.1
ON=CC1CCC(Cl)CO1 + Cl ⇌ ON=CC1CCCCO1 + ClCl,reverse of the chlorination of a saturated carbon,31.0,30.9,-22.6
ON=CC1SCCCC1Cl + Cl ⇌ ON=CC1CCCCS1 + ClCl,reverse of the chlorination of a saturated carbon,29.7,29.0,-21.3
ON=CC1CCC(Cl)N1 + Cl ⇌ ON=CC1CCCN1 + ClCl,reverse of the chlorination of a saturated carbon,36.6,35.8,-26.2
ONCC1CCCNC1 ⇌ ON=CC1CCCNC1 + [H][H],reverse of the hydrogenation of the C=N bond,13.4,4.5,-3.3
ONCC1CCCO1 ⇌ ON=CC1CCCO1 + [H][H],reverse of the hydrogenation of the C=N bond,15.9,7.1,-5.2
ONCC1CCCOC1 ⇌ ON=CC1CCCOC1 + [H][H],reverse of the hydrogenation of the C=N bond,14.3,5.4,-4.0
ON=CC1CC(Cl)N1 + Cl ⇌ ON=CC1CCN1 + ClCl,reverse of the chlorination of a saturated carbon,34.1,33.6,-24.6